Calculated electron affinities of radicals (isolated molecules, 298.15 K, machine-learned potential, ±3 kJ/mol)

{"radical": "Cc1nc(O[CH]C(=O)F)oc1NC(=O)c1ncnc(F)n1", "anion": "Cc1nc(O[CH-]C(=O)F)oc1NC(=O)c1ncnc(F)n1", "electron_affinity_kj_per_mol": 245.2}
{"radical": "c1nnnc2c1[N]C1CCC21", "anion": "c1nnnc2c1[N-]C1CCC21", "electron_affinity_kj_per_mol": 256.0}
{"radical": "Cc1nc(OCC(=O)F)oc1[N]C(=O)c1ncnc(F)n1", "anion": "Cc1nc(OCC(=O)F)oc1[N-]C(=O)c1ncnc(F)n1", "electron_affinity_kj_per_mol": 297.9}
{"radical": "C#Cc1cc(C)oc1C([O])=O", "anion": "C#Cc1cc(C)oc1C(=O)[O-]", "electron_affinity_kj_per_mol": 357.1}
{"radical": "[C]#Cc1cc(C)oc1C(=O)O", "anion": "[C-]#Cc1cc(C)oc1C(=O)O", "electron_affinity_kj_per_mol": 380.7}
{"radical": "CN(C)c1cc(F)c(C#N)c([N]S(=O)(=O)c2nnsn2)c1C(N)O", "anion": "CN(C)c1cc(F)c(C#N)c([N-]S(=O)(=O)c2nnsn2)c1C(N)O", "electron_affinity_kj_per_mol": 424.5}